Calculated conformers of N[C@H](C(=O)NCS)C(F)(F)F (gas phase, atoms numbered as in the SMILES, hydrogens last, machine-learned potential, ±0.4 kJ/mol)

| conformer | shape | energy above the lowest (kJ/mol) |
| --- | --- | --- |
| 1 | H12-N1-C2-C3 75°; N1-C2-C3-O4 -168°; C2-C3-N5-C6 172°; C3-N5-C6-S7 -74°; N5-C6-S7-H18 71° | 0.00 |
| 2 | H12-N1-C2-C3 174°; N1-C2-C3-O4 149°; C2-C3-N5-C6 174°; C3-N5-C6-S7 -76°; N5-C6-S7-H18 71° | 2.38 |
| 3 | H12-N1-C2-C3 38°; N1-C2-C3-O4 -24°; C2-C3-N5-C6 -177°; C3-N5-C6-S7 77°; N5-C6-S7-H18 -69° | 3.91 |
| 4 | H12-N1-C2-C3 -90°; N1-C2-C3-O4 -14°; C2-C3-N5-C6 174°; C3-N5-C6-S7 -77°; N5-C6-S7-H18 70° | 5.25 |